# Computed geometry (isolated molecules, Å, at the energy minimum)

22
C9H10O3
C -1.2549 0.2137 -0.0439
O -2.3029 2.3954 0.2547
H 2.7602 -0.5152 -1.1977
H -0.7051 0.5844 2.0027
C -0.4998 -2.6119 1.8645
C 2.5297 -0.4230 -0.1355
C 0.0714 -0.0117 -0.7662
C 1.2803 0.3871 0.0634
C -0.0776 0.9780 -1.9353
H -0.5959 0.5159 -2.7759
H -2.0189 -0.3670 -0.5700
H 0.1843 -1.0312 -1.1286
H -2.3531 0.0268 1.7837
H 2.3536 -1.4300 0.2457
C -1.5614 1.6704 -0.3359
H -0.1747 -3.6078 2.0370
C -0.8894 -1.4826 1.7003
H 3.3608 0.0328 0.3927
O 1.2265 1.3338 0.8173
O -0.8716 2.0597 -1.4384
C -1.3276 -0.1124 1.4445
H 0.8662 1.3947 -2.2791
SMILES: C#CC[C@H]1C(=O)OC[C@H]1C(C)=O